Conformers (computed, isolated molecules, atoms numbered as in the SMILES, hydrogens last, ±0.004 eV)

CC(=O)OCCc1ccco1

| conformer | shape | relative energy (eV) |
| --- | --- | --- |
| 1 | C1-C2-O4-C5 -177°; C2-O4-C5-C6 76°; O4-C5-C6-C7 54°; C5-C6-C7-C8 -116° | 0.000 |
| 2 | C1-C2-O4-C5 180°; C2-O4-C5-C6 -81°; O4-C5-C6-C7 -176°; C5-C6-C7-C8 -110° | 0.007 |
| 3 | C1-C2-O4-C5 180°; C2-O4-C5-C6 82°; O4-C5-C6-C7 175°; C5-C6-C7-C8 -112° | 0.027 |
| 4 | C1-C2-O4-C5 180°; C2-O4-C5-C6 -177°; O4-C5-C6-C7 -68°; C5-C6-C7-C8 4° | 0.046 |

CC(=O)OCCc1ccncc1

| conformer | shape | relative energy (eV) |
| --- | --- | --- |
| 1 | C1-C2-O4-C5 179°; C2-O4-C5-C6 -82°; O4-C5-C6-C7 -179°; C5-C6-C7-C8 93° | 0.000 |
| 2 | C1-C2-O4-C5 178°; C2-O4-C5-C6 -76°; O4-C5-C6-C7 -53°; C5-C6-C7-C8 101° | 0.009 |
| 3 | C1-C2-O4-C5 179°; C2-O4-C5-C6 -77°; O4-C5-C6-C7 -54°; C5-C6-C7-C8 98° | 0.010 |
| 4 | C1-C2-O4-C5 -179°; C2-O4-C5-C6 174°; O4-C5-C6-C7 -65°; C5-C6-C7-C8 89° | 0.018 |
| 5 | C1-C2-O4-C5 180°; C2-O4-C5-C6 180°; O4-C5-C6-C7 -180°; C5-C6-C7-C8 88° | 0.028 |

CC(C)(C)CCC#N

| conformer | shape | relative energy (eV) |
| --- | --- | --- |
| 1 | C1-C2-C5-C6 62°; C2-C5-C6-C7 -180° | 0.000 |
| 2 | C1-C2-C5-C6 -63°; C2-C5-C6-C7 -79° | 0.035 |

CC(C)(C)CCCN

| conformer | shape | relative energy (eV) |
| --- | --- | --- |
| 1 | C1-C2-C5-C6 61°; C2-C5-C6-C7 180°; C5-C6-C7-N8 -180°; C6-C7-N8-H24 58° | 0.000 |
| 2 | C1-C2-C5-C6 61°; C2-C5-C6-C7 -179°; C5-C6-C7-N8 -179°; C6-C7-N8-H24 -64° | 0.003 |
| 3 | C1-C2-C5-C6 -60°; C2-C5-C6-C7 -176°; C5-C6-C7-N8 -64°; C6-C7-N8-H24 -172° | 0.009 |
| 4 | C1-C2-C5-C6 -55°; C2-C5-C6-C7 -173°; C5-C6-C7-N8 67°; C6-C7-N8-H24 -176° | 0.013 |
| 5 | C1-C2-C5-C6 62°; C2-C5-C6-C7 -177°; C5-C6-C7-N8 -64°; C6-C7-N8-H24 62° | 0.014 |

CC(C)(C)CCCc1ccccc1

| conformer | shape | relative energy (eV) |
| --- | --- | --- |
| 1 | C1-C2-C5-C6 -61°; C2-C5-C6-C7 180°; C5-C6-C7-C8 64°; C6-C7-C8-C9 73° | 0.000 |
| 2 | C1-C2-C5-C6 -61°; C2-C5-C6-C7 180°; C5-C6-C7-C8 180°; C6-C7-C8-C9 -89° | 0.002 |
| 3 | C1-C2-C5-C6 176°; C2-C5-C6-C7 178°; C5-C6-C7-C8 178°; C6-C7-C8-C9 89° | 0.003 |
| 4 | C1-C2-C5-C6 174°; C2-C5-C6-C7 -99°; C5-C6-C7-C8 177°; C6-C7-C8-C9 79° | 0.087 |

CC(C)(C)CCCl

| conformer | shape | relative energy (eV) |
| --- | --- | --- |
| 1 | C1-C2-C5-C6 -61°; C2-C5-C6-Cl7 -180° | 0.000 |
| 2 | C1-C2-C5-C6 61°; C2-C5-C6-Cl7 83° | 0.061 |